Bond lengths and angles (calculated, isolated molecules, atoms numbered as in the SMILES, hydrogens last)

C[C@H]1C[C@H]1/C=C/Oc1ccccc1

bond	length (Å)
C1-C2	1.505
C2-C3	1.499
C3-C4	1.512
C4-C5	1.472
C5=C6	1.330
C6-O7	1.373
O7-C8	1.370
C8:C9	1.390
C9:C10	1.393
C10:C11	1.388
C11:C12	1.393
C12:C13	1.386
C4-C2	1.513
C13:C8	1.393

angle	value (degrees)
C1-C2-C3	120.4
C1-C2-C4	121.4
C3-C2-C4	60.3
C2-C3-C4	60.3
C3-C4-C5	120.2
C3-C4-C2	59.4
C5-C4-C2	121.3
C4-C5-C6	122.5
C5-C6-O7	121.0
C6-O7-C8	117.0
O7-C8-C9	123.2
O7-C8-C13	116.2
C9-C8-C13	120.6
C8-C9-C10	119.1

C[C@H]1C[C@H]1/C=C\c1ccc(Cl)cc1

bond	length (Å)
C1-C2	1.505
C2-C3	1.497
C3-C4	1.509
C4-C5	1.475
C5=C6	1.342
C6-C7	1.470
C7:C8	1.399
C8:C9	1.389
C9:C10	1.388
C10-Cl11	1.732
C10:C12	1.388
C12:C13	1.388
C4-C2	1.519
C13:C7	1.399

angle	value (degrees)
C1-C2-C3	120.6
C1-C2-C4	120.6
C3-C2-C4	60.0
C2-C3-C4	60.7
C3-C4-C5	119.5
C3-C4-C2	59.3
C5-C4-C2	120.8
C4-C5-C6	126.3
C5-C6-C7	126.8
C6-C7-C8	122.5
C6-C7-C13	119.4
C8-C7-C13	118.1
C7-C8-C9	121.1
C8-C9-C10	119.3